**Computed enthalpies of isomers (gas phase, 298.15 K)**

C8H7ClN2O4 (±0.7 kcal/mol):

| isomer | relative enthalpy (kcal/mol) |
| --- | --- |
| O=[N+]([O-])c1ccc(C[C@@H](Cl)[N+](=O)[O-])cc1 | 76.9 |
| CC(=O)[C@@H](C(=O)c1[nH]ccc1Cl)[N+](=O)[O-] | 24.9 |
| O=C(O)N(CCl)c1ccc([N+](=O)[O-])cc1 | 0.0 |

C13H15NO3 (±0.3 kcal/mol):

| isomer | relative enthalpy (kcal/mol) |
| --- | --- |
| O=[N+]([O-])c1ccc([C@@H]2C=CCC[C@@H]2CO)cc1 | 0.6 |
| O=[N+]([O-])c1ccc([C@@H]2C=CCC[C@H]2CO)cc1 | 0.0 |

C7H12O5S (±0.2 kcal/mol):

| isomer | relative enthalpy (kcal/mol) |
| --- | --- |
| CC(=O)O[C@@H]1C[C@H](S(C)(=O)=O)CO1 | 0.1 |
| CC(=O)O[C@@H]1C[C@@H](S(C)(=O)=O)CO1 | 0.0 |

C3H4BrNO2 (±0.17 kcal/mol):

| isomer | relative enthalpy (kcal/mol) |
| --- | --- |
| O=C(O)/C=N\CBr | 4.0 |
| O=C(O)/C=N/CBr | 0.0 |

C3H9NO2SSi (±0.4 kcal/mol):

| isomer | relative enthalpy (kcal/mol) |
| --- | --- |
| CS(=O)(=O)[C@@H]1N[C@H]1[SiH3] | 6.6 |
| CS(=O)(=O)/C=N/C[SiH3] | 0.0 |

C3H3N3O2S (±0.4 kcal/mol):

| isomer | relative enthalpy (kcal/mol) |
| --- | --- |
| O=[N+]([O-])c1cc(S)n[nH]1 | 101.3 |
| O=[N+]([O-])c1cc(S)[nH]n1 | 101.3 |
| Nc1csc([N+](=O)[O-])n1 | 89.0 |
| Nc1nc([N+](=O)[O-])cs1 | 84.7 |
| O/N=C/c1nsnc1O | 57.6 |
| COC(=O)c1nnsn1 | 44.9 |
| NC(=O)Oc1cnns1 | 34.3 |
| O=C(O)Nc1ncsn1 | 0.0 |

C9H21N3O (±0.2 kcal/mol):

| isomer | relative enthalpy (kcal/mol) |
| --- | --- |
| CCO[C@@H]1CCNC[C@@H]1N(C)CN | 1.8 |
| CCO[C@@H]1CCNC[C@H]1N(C)CN | 0.0 |

C7H13N3OSi (±0.5 kcal/mol):

| isomer | relative enthalpy (kcal/mol) |
| --- | --- |
| COc1cnnnc1[Si](C)(C)C | 75.1 |
| C[Si](C)(C)c1nccn1/C=N/O | 60.5 |
| C[Si](C)(C)ONc1ccncn1 | 29.7 |
| C[Si](C)(C)COc1ncncn1 | 26.6 |
| CC(=O)c1ncn([Si](C)(C)C)n1 | 8.5 |
| C[Si](C)(C)c1c[nH]c(=O)nc1N | 0.0 |